**Torsional profiles, computed (gas phase, the rest relaxed at each angle, atoms numbered as in the SMILES, hydrogens last, machine-learned potential, ±0.1 kcal/mol)**

**O=C(O)c1cc(=O)[nH]c(=O)[nH]1**

O1-C2-C4-C5 angle (degrees)  energy (kcal/mol)
0                            1.7
30                           3.0
60                           6.3
90                           8.5
120                          5.4
150                          1.5
180                          0.0
210                          1.5
240                          5.4
270                          8.5
300                          6.3
330                          3.0

**[SiH3]C/C=C/c1ccncc1**

Si1-C2-C3-C4 angle (degrees)  energy (kcal/mol)
0                             1.7
30                            1.9
60                            1.4
90                            0.2
120                           0.2
150                           1.8
180                           3.4
210                           1.8
240                           0.2
270                           0.2
300                           1.4
330                           1.9

**Cl/C=C/C=C/Cl**

C2-C3-C4-C5 angle (degrees)  energy (kcal/mol)
0                            3.9
30                           3.0
60                           3.5
90                           5.7
120                          5.3
150                          1.7
180                          0.0
210                          1.7
240                          5.3
270                          5.7
300                          3.5
330                          3.0

**CC(C)(C)c1nccc(C(F)F)n1**

C8-C9-C10-F11 angle (degrees)  energy (kcal/mol)
0                              0.4
30                             0.0
60                             0.1
90                             0.0
120                            0.5
150                            1.7
180                            2.9
210                            1.7
240                            0.5
270                            0.0
300                            0.1
330                            0.0